Proton affinities of CSCC(N)C#N, calculated (isolated molecules, 298.15 K, from a machine-learned potential, ±0.019 eV)

ion formed       atom  proton affinity (eV)
CSCC([NH3+])C#N  N     8.956
C[SH+]CC(N)C#N   S     8.538
CSCC(N)C#[NH+]   N     8.320